Torsional profiles (calculated, gas phase, the rest relaxed at each angle, atoms numbered as in the SMILES, hydrogens last, machine-learned potential, ±0.004 eV)

**C=CCBr**

C1-C2-C3-Br4 angle (degrees)  torsional energy (eV)
0                             0.043
30                            0.081
60                            0.116
90                            0.040
120                           0.000
150                           0.064
180                           0.136
210                           0.064
240                           0.000
270                           0.040
300                           0.116
330                           0.081

**COC(=S)CC#N**

C1-O2-C3-S4 angle (degrees)  torsional energy (eV)
0                            0.000
30                           0.106
60                           0.357
90                           0.547
120                          0.522
150                          0.398
180                          0.363
210                          0.398
240                          0.522
270                          0.547
300                          0.357
330                          0.106